Bond dissociation enthalpies of CC(=O)c1cccc(C(=O)NCBr)c1 (computed, gas phase, 298.15 K, from a machine-learned potential, ±0.6 kcal/mol)

bond  radicals formed                                      bond dissociation enthalpy (kcal/mol)
C-H   CC(=O)c1c[c]cc(C(=O)NCBr)c1 + hydrogen atom ([H])    113.2
C-H   CC(=O)c1[c]ccc(C(=O)NCBr)c1 + hydrogen atom ([H])    112.2
C-H   CC(=O)c1cc[c]c(C(=O)NCBr)c1 + hydrogen atom ([H])    111.3
C-H   CC(=O)c1[c]c(C(=O)NCBr)ccc1 + hydrogen atom ([H])    110.8
N-H   CC(=O)c1cccc(C(=O)[N]CBr)c1 + hydrogen atom ([H])    107.5
C-C   CC(=O)c1c[c]ccc1 + O=[C]NCBr                         103.0
C-C   acetyl radical (C[C]=O) + O=C(NCBr)c1c[c]ccc1        98.6
C-H   [CH2]C(=O)c1cccc(C(=O)NCBr)c1 + hydrogen atom ([H])  96.6
C-N   CC(=O)c1cccc([C]=O)c1 + [NH]CBr                      96.6
C-H   CC(=O)c1cccc(C(=O)N[CH]Br)c1 + hydrogen atom ([H])   95.7
C-N   CC(=O)c1cccc(C([NH])=O)c1 + [CH2]Br                  94.8
C-C   methyl radical ([CH3]) + O=[C]c1cccc(C(=O)NCBr)c1    85.8
C-Br  [CH2]NC(=O)c1cccc(C(C)=O)c1 + bromine atom ([Br])    63.9